# Enthalpies of homolysis, computed (gas phase, 298.15 K, from a machine-learned potential, ±0.5 kcal/mol)

## FCCc1cccc(Br)c1

bond  radicals formed                          enthalpy of homolysis (kcal/mol)
C-C   [CH2]F + [CH2]c1cccc(Br)c1               79.8
C-Br  FCCc1c[c]ccc1 + bromine atom, [Br]       82.0
C-H   FC[CH]c1cccc(Br)c1 + hydrogen atom, [H]  89.9
C-H   F[CH]Cc1cccc(Br)c1 + hydrogen atom, [H]  100.0
C-C   [CH2]CF + Brc1c[c]ccc1                   103.7
C-H   FCCc1c[c]cc(Br)c1 + hydrogen atom, [H]   112.8
C-F   fluorine atom, [F] + [CH2]Cc1cccc(Br)c1  113.2
C-H   FCCc1[c]ccc(Br)c1 + hydrogen atom, [H]   113.4
C-H   FCCc1[c]c(Br)ccc1 + hydrogen atom, [H]   113.9
C-H   FCCc1cc[c]c(Br)c1 + hydrogen atom, [H]   114.4

## FCCc1cccc(F)c1

bond  radicals formed                         enthalpy of homolysis (kcal/mol)
C-C   [CH2]F + [CH2]c1cccc(F)c1               79.8
C-H   FC[CH]c1cccc(F)c1 + hydrogen atom, [H]  89.9
C-H   F[CH]Cc1cccc(F)c1 + hydrogen atom, [H]  100.0
C-C   [CH2]CF + Fc1c[c]ccc1                   103.8
C-H   FCCc1c[c]cc(F)c1 + hydrogen atom, [H]   113.1
C-F   fluorine atom, [F] + [CH2]Cc1cccc(F)c1  113.3
C-H   FCCc1[c]ccc(F)c1 + hydrogen atom, [H]   113.7
C-H   FCCc1[c]c(F)ccc1 + hydrogen atom, [H]   115.3
C-H   FCCc1cc[c]c(F)c1 + hydrogen atom, [H]   115.6
C-F   FCCc1c[c]ccc1 + fluorine atom, [F]      126.5

## Fc1cccc(CCC(F)(F)F)c1

bond  radicals formed                                enthalpy of homolysis (kcal/mol)
C-C   [CH2]c1cccc(F)c1 + [CH2]C(F)(F)F               80.8
C-H   Fc1cccc([CH]CC(F)(F)F)c1 + hydrogen atom, [H]  89.1
C-C   [CH2]Cc1cccc(F)c1 + F[C](F)F                   101.7
C-H   Fc1cccc(C[CH]C(F)(F)F)c1 + hydrogen atom, [H]  102.6
C-C   Fc1c[c]ccc1 + [CH2]CC(F)(F)F                   103.6
C-H   Fc1c[c]cc(CCC(F)(F)F)c1 + hydrogen atom, [H]   113.1
C-H   Fc1cc[c]c(CCC(F)(F)F)c1 + hydrogen atom, [H]   113.7
C-H   Fc1[c]c(CCC(F)(F)F)ccc1 + hydrogen atom, [H]   115.3
C-H   Fc1[c]ccc(CCC(F)(F)F)c1 + hydrogen atom, [H]   115.6
C-F   fluorine atom, [F] + FC(F)(F)CCc1c[c]ccc1      126.5
C-F   F[C](F)CCc1cccc(F)c1 + fluorine atom, [F]      127.6

## Fc1cccc(CCCc2ccccc2)c1

bond  radicals formed                                    enthalpy of homolysis (kcal/mol)
C-C   [CH2]Cc1cccc(F)c1 + benzyl radical, [CH2]c1ccccc1  78.6
C-C   [CH2]c1cccc(F)c1 + [CH2]Cc1ccccc1                  78.7
C-H   Fc1cccc([CH]CCc2ccccc2)c1 + hydrogen atom, [H]     88.5
C-H   Fc1cccc(CC[CH]c2ccccc2)c1 + hydrogen atom, [H]     88.8
C-H   Fc1cccc(C[CH]Cc2ccccc2)c1 + hydrogen atom, [H]     99.3
C-C   [CH2]CCc1cccc(F)c1 + phenyl radical, [c]1ccccc1    103.6
C-C   Fc1c[c]ccc1 + [CH2]CCc1ccccc1                      104.0
C-H   Fc1cccc(CCCc2[c]cccc2)c1 + hydrogen atom, [H]      112.1
C-H   Fc1cccc(CCCc2c[c]ccc2)c1 + hydrogen atom, [H]      112.4
C-H   Fc1c[c]cc(CCCc2ccccc2)c1 + hydrogen atom, [H]      112.7
C-H   Fc1cccc(CCCc2cc[c]cc2)c1 + hydrogen atom, [H]      112.9
C-H   Fc1cc[c]c(CCCc2ccccc2)c1 + hydrogen atom, [H]      113.2
C-H   Fc1[c]c(CCCc2ccccc2)ccc1 + hydrogen atom, [H]      114.7
C-H   Fc1[c]ccc(CCCc2ccccc2)c1 + hydrogen atom, [H]      115.4
C-F   fluorine atom, [F] + [c]1cccc(CCCc2ccccc2)c1       126.6

## Fc1cccc(CCS)c1

bond  radicals formed                             enthalpy of homolysis (kcal/mol)
C-C   [CH2]c1cccc(F)c1 + [CH2]S                   72.0
C-S   [CH2]Cc1cccc(F)c1 + sulfanyl radical, [SH]  75.7
S-H   Fc1cccc(CC[S])c1 + hydrogen atom, [H]       87.8
C-H   Fc1cccc([CH]CS)c1 + hydrogen atom, [H]      87.9
C-H   Fc1cccc(C[CH]S)c1 + hydrogen atom, [H]      94.0
C-C   Fc1c[c]ccc1 + [CH2]CS                       102.8
C-H   Fc1c[c]cc(CCS)c1 + hydrogen atom, [H]       113.0
C-H   Fc1cc[c]c(CCS)c1 + hydrogen atom, [H]       113.5
C-H   Fc1[c]c(CCS)ccc1 + hydrogen atom, [H]       115.0
C-H   Fc1[c]ccc(CCS)c1 + hydrogen atom, [H]       115.5
C-F   fluorine atom, [F] + SCCc1c[c]ccc1          126.5

## N#CCCc1cccc(Br)c1

bond  radicals formed                            enthalpy of homolysis (kcal/mol)
C-C   [CH2]C#N + [CH2]c1cccc(Br)c1               71.0
C-Br  N#CCCc1c[c]ccc1 + bromine atom, [Br]       82.1
C-H   N#CC[CH]c1cccc(Br)c1 + hydrogen atom, [H]  89.6
C-H   N#C[CH]Cc1cccc(Br)c1 + hydrogen atom, [H]  93.5
C-C   [CH2]CC#N + Brc1c[c]ccc1                   103.9
C-H   N#CCCc1c[c]cc(Br)c1 + hydrogen atom, [H]   113.0
C-H   N#CCCc1[c]ccc(Br)c1 + hydrogen atom, [H]   113.4
C-H   N#CCCc1[c]c(Br)ccc1 + hydrogen atom, [H]   113.8
C-H   N#CCCc1cc[c]c(Br)c1 + hydrogen atom, [H]   114.4
C-C   [C]#N + [CH2]Cc1cccc(Br)c1                 121.0

## N#CCCc1cccc(C(F)(F)F)c1

bond  radicals formed                                  enthalpy of homolysis (kcal/mol)
C-C   [CH2]C#N + [CH2]c1cccc(C(F)(F)F)c1               71.0
C-H   N#CC[CH]c1cccc(C(F)(F)F)c1 + hydrogen atom, [H]  89.9
C-H   N#C[CH]Cc1cccc(C(F)(F)F)c1 + hydrogen atom, [H]  93.7
C-C   [CH2]CC#N + FC(F)(F)c1c[c]ccc1                   104.3
C-C   N#CCCc1c[c]ccc1 + F[C](F)F                       110.5
C-H   N#CCCc1[c]ccc(C(F)(F)F)c1 + hydrogen atom, [H]   113.4
C-H   N#CCCc1c[c]cc(C(F)(F)F)c1 + hydrogen atom, [H]   113.6
C-H   N#CCCc1[c]c(C(F)(F)F)ccc1 + hydrogen atom, [H]   113.9
C-H   N#CCCc1cc[c]c(C(F)(F)F)c1 + hydrogen atom, [H]   114.5
C-F   N#CCCc1cccc([C](F)F)c1 + fluorine atom, [F]      119.4
C-C   [C]#N + [CH2]Cc1cccc(C(F)(F)F)c1                 121.0

## N#CCCc1cccc(CO)c1

bond  radicals formed                                enthalpy of homolysis (kcal/mol)
C-C   [CH2]C#N + [CH2]c1cccc(CO)c1                   71.3
C-O   [CH2]c1cccc(CCC#N)c1 + hydroxyl radical, [OH]  81.4
C-H   N#CCCc1cccc([CH]O)c1 + hydrogen atom, [H]      82.9
C-H   N#CC[CH]c1cccc(CO)c1 + hydrogen atom, [H]      89.5
C-H   N#C[CH]Cc1cccc(CO)c1 + hydrogen atom, [H]      93.6
C-C   N#CCCc1c[c]ccc1 + [CH2]O                       99.3
C-C   [CH2]CC#N + OCc1c[c]ccc1                       103.8
O-H   N#CCCc1cccc(C[O])c1 + hydrogen atom, [H]       104.8
C-H   N#CCCc1[c]ccc(CO)c1 + hydrogen atom, [H]       112.4
C-H   N#CCCc1c[c]cc(CO)c1 + hydrogen atom, [H]       112.9
C-H   N#CCCc1cc[c]c(CO)c1 + hydrogen atom, [H]       113.0
C-H   N#CCCc1[c]c(CO)ccc1 + hydrogen atom, [H]       113.2
C-C   [C]#N + [CH2]Cc1cccc(CO)c1                     121.3